# Reaction thermochemistry (calculated, gas phase, 298.15 K, from a machine-learned potential, ±3 kJ/mol)

reaction	type	ΔH (kJ/mol)	ΔG (kJ/mol)
C=C(COCCBr)C1CC1 = C=COCC(=C)C1CC1 + Br	reverse of the addition of hydrogen bromide to the C=C bond	51	9
C=COCC(=C)C1(Cl)CC1 + Cl = C=COCC(=C)C1CC1 + ClCl	reverse of the chlorination of a saturated carbon	121	118
C=C(COC(C)Cl)C1CC1 = C=COCC(=C)C1CC1 + Cl	reverse of the addition of hydrogen chloride to the C=C bond	76	31
C=COCC(CO)C1CC1 = C=COCC(=C)C1CC1 + O	reverse of the addition of water to the C=C bond	35	-11
C=COCC(C)C1CC1 = C=COCC(=C)C1CC1 + [H][H]	reverse of the hydrogenation of the C=C bond	127	91
C=C(COC(Br)CBr)C1CC1 = C=COCC(=C)C1CC1 + BrBr	reverse of the addition of bromine to the C=C bond	124	75
C=COCC(CBr)C1CC1 = C=COCC(=C)C1CC1 + Br	reverse of the addition of hydrogen bromide to the C=C bond	72	27
C=C(COCCCl)C1CC1 = C=COCC(=C)C1CC1 + Cl	reverse of the addition of hydrogen chloride to the C=C bond	44	1
C=C(COCCO)C1CO1 = C=COCC(=C)C1CO1 + O	reverse of the addition of water to the C=C bond	26	-18
C=C(COC(C)O)C1CO1 = C=COCC(=C)C1CO1 + O	reverse of the addition of water to the C=C bond	71	26
C=C(COC(C)Cl)C1CO1 = C=COCC(=C)C1CO1 + Cl	reverse of the addition of hydrogen chloride to the C=C bond	77	33
C=C(COCC)C1CO1 = C=COCC(=C)C1CO1 + [H][H]	reverse of the hydrogenation of the C=C bond	115	81
C=C(COC1CC=CCC1)C1CO1 = C=COCC(=C)C1CO1 + C=CC=C	reverse of the Diels-Alder reaction with 1,3-butadiene	160	99
C=COC(Cl)C(=C)C1CO1 + Cl = C=COCC(=C)C1CO1 + ClCl	reverse of the chlorination of a saturated carbon	130	128
C=C(COC(Br)CBr)C1CO1 = C=COCC(=C)C1CO1 + BrBr	reverse of the addition of bromine to the C=C bond	118	72
C=C(COCCBr)C1CO1 = C=COCC(=C)C1CO1 + Br	reverse of the addition of hydrogen bromide to the C=C bond	53	11
C=COCC(CC)CCl = C=COCC(=C)CC + Cl	reverse of the addition of hydrogen chloride to the C=C bond	60	15
C=C(CC)COCCBr = C=COCC(=C)CC + Br	reverse of the addition of hydrogen bromide to the C=C bond	51	9
C=C(CC)COC(C)O = C=COCC(=C)CC + O	reverse of the addition of water to the C=C bond	68	22
C=CCOC=C + CCC = C=COCC(=C)CC + C	reverse of the exchange of groups with methane	-25	-19
C=COCC(=C)C + CC = C=COCC(=C)CC + C	reverse of the exchange of groups with methane	-9	-5
C=C(CC)COC(C)Br = C=COCC(=C)CC + Br	reverse of the addition of hydrogen bromide to the C=C bond	83	38
C=C(CC)COC(Br)CBr = C=COCC(=C)CC + BrBr	reverse of the addition of bromine to the C=C bond	123	75
C=COCC(CC)CO = C=COCC(=C)CC + O	reverse of the addition of water to the C=C bond	35	-14
C=COCC(CCl)CCO = C=COCC(=C)CCO + Cl	reverse of the addition of hydrogen chloride to the C=C bond	52	10
C=COCC(Br)(CBr)CCO = C=COCC(=C)CCO + BrBr	reverse of the addition of bromine to the C=C bond	115	68
C=COCC(=C)CC(O)Cl + Cl = C=COCC(=C)CCO + ClCl	reverse of the chlorination of a saturated carbon	142	138
C=COCC(C)(O)CCO = C=COCC(=C)CCO + O	reverse of the addition of water to the C=C bond	56	8
C=COCC(C)(Br)CCO = C=COCC(=C)CCO + Br	reverse of the addition of hydrogen bromide to the C=C bond	73	29
C=COCC(=C)CC + CO = C=COCC(=C)CCO + C	reverse of the exchange of groups with methane	-29	-18
C=COCC(=C)C=C + O = C=COCC(=C)CCO	reverse of the loss of water	-28	19
C=COCC(CBr)CCO = C=COCC(=C)CCO + Br	reverse of the addition of hydrogen bromide to the C=C bond	64	20